Enthalpies of isomers, calculated (isolated molecules, 298.15 K):

C5H8OS (±0.17 kcal/mol):

isomer: ΔH relative to the lowest isomer listed (kcal/mol)
C[S@](=O)[C@@H]1C=CC1: 0.0
C[S@](=O)[C@H]1C=CC1: 0.1

C11H18O (±0.2 kcal/mol):

COC/C=C(/C1CCC1)C1CC1: 0.0
COC/C=C(\C1CCC1)C1CC1: 0.7

C12H16O2Si (±0.2 kcal/mol):

C=C[C@H](O/C=C/[SiH3])c1ccc(OC)cc1: 0.0
C=C[C@H](O/C=C\[SiH3])c1ccc(OC)cc1: 0.9

C6H13NO2 (±0.4 kcal/mol):

NCCC(=O)CCCO: 0.0
CN(/C=C/CCO)CO: 21.0
CN(/C=C\O)CCCO: 22.9
CN(C)[C@H](O)/C=C\CO: 23.7
COC[C@H](O)/C=C/CN: 27.9
COCN(C)/C=C/CO: 31.7
CN(C)/C=C\OCCO: 35.1
COCO/C=C/N(C)C: 41.6